**Calculated isomers (isolated molecules, 298.15 K)**

**C17H30N2O4 (±1.4 kJ/mol)**

isomer: ΔH relative to the lowest isomer listed (kJ/mol)
COC(=O)[C@H]1OCCC[C@H]1NC(=O)N[C@@H]1CCC[C@@H]1C(C)(C)C: 12.8
COC(=O)[C@H]1OCCC[C@H]1NC(=O)N[C@H]1CCC[C@@H]1C(C)(C)C: 0.0
COC(=O)[C@H]1OCCC[C@H]1NC(=O)N[C@@H]1CCC[C@H]1C(C)(C)C: 1.2
COC(=O)[C@H]1OCCC[C@H]1NC(=O)N[C@H]1CCC[C@H]1C(C)(C)C: 6.2

**C21H38OSi (±1.4 kJ/mol)**

CC[C@H]1[C@@H](C)[C@H]1C(=O)CC[C@@H]1C[C@H]([Si](C)(C)C)CC[C@H]2CC[C@H]21: 10.3
CC[C@H]1[C@H](C)[C@@H]1C(=O)CC[C@@H]1C[C@@H]([Si](C)(C)C)CC[C@H]2CC[C@@H]21: 9.2
CC[C@H]1[C@H](C)[C@@H]1C(=O)CC[C@@H]1C[C@@H]([Si](C)(C)C)CC[C@@H]2CC[C@@H]21: 4.5
CC[C@H]1[C@H](C)[C@H]1C(=O)CC[C@H]1C[C@@H]([Si](C)(C)C)CC[C@@H]2CC[C@H]21: 0.0

**C7H8F2O (±0.8 kJ/mol)**

C#CC[C@H](O)/C=C\C(F)F: 9.9
C#CC[C@H](O)/C=C/C(F)F: 0.0

**C11H19N3O3S (±1.2 kJ/mol)**

O=C([C@H]1CCNCCO1)[C@@]12COCN[C@@H]1NCS2: 0.0
O=C([C@H]1CCNCCO1)[C@]12COCN[C@@H]1NCS2: 21.4
O=C([C@H]1CCNCCO1)[C@]12COCN[C@H]1NCS2: 1.8
O=C([C@H]1CCNCCO1)[C@@]12COCN[C@H]1NCS2: 11.1

**C16H30F2Si (±1.2 kJ/mol)**

C[Si](C)(C)C(F)(F)[C@H]1CCCC[C@@H]1CC1CCCC1: 2.3
C[Si](C)(C)C(F)(F)[C@H]1CCCC[C@H]1CC1CCCC1: 0.0

**C10H13N (±0.9 kJ/mol)**

c1cc2c([nH]1)C[C@H]1CCC[C@@H]21: 0.0
c1cc2c([nH]1)C[C@H]1CCC[C@H]21: 48.0

**C6H10NO2P (±1.9 kJ/mol)**

CP(C)CC(=O)[C@H](O)C#N: 0.0
C#C[C@H](NP(C)C)C(=O)O: 65.3

**C12H12N2O4 (±3 kJ/mol)**

CCc1ccc2nc(O)c(C(=O)O)c(CO)c2n1: 0.0
COC(=O)O[C@H](c1ccc(C)cc1)c1cnno1: 248.3
COC(=O)N(c1ccco1)c1ccccc1NO: 301.5